**Geometry, calculated (isolated molecules, Å, at the energy minimum)**

37
C12H23NS
H -1.495 3.025 -1.132
S 1.592 1.839 0.393
C 0.493 0.467 -0.106
C -2.617 -0.801 -0.370
H 0.140 3.266 -2.947
C -1.783 0.172 -1.209
C -0.574 2.438 -1.087
H 0.988 3.912 -0.684
C 0.513 -0.617 0.963
H -1.350 1.333 0.557
H -2.944 -1.617 -1.018
H 0.878 0.045 -1.038
H -2.467 0.775 -1.810
H -0.067 3.567 0.694
H -0.208 -2.591 1.348
H -1.984 -0.679 1.691
C -0.871 1.096 -0.402
H 1.749 -0.905 3.270
H -1.170 -0.385 -1.922
C 2.100 -1.602 2.510
H 3.520 -2.004 0.336
N 1.901 -1.029 1.195
H 0.938 1.766 -2.492
H 2.005 -2.905 0.172
C -0.454 -1.773 0.667
C -0.021 2.285 -2.500
H -3.526 -0.296 -0.036
H 1.587 -2.565 2.654
H -0.292 -2.157 -0.345
C 0.430 3.131 -0.171
H 0.188 -0.144 1.896
H -0.706 1.734 -3.143
C -1.922 -1.389 0.862
H -2.490 -2.264 1.180
H 2.307 -1.462 -0.816
C 2.448 -1.899 0.171
H 3.166 -1.769 2.667
SMILES: C[C@@H]1CS[C@@H]2[C@@H]1CCCC[C@H]2N(C)C

37
C12H23NS
H -1.036 1.537 -0.056
C 0.610 -3.317 -1.450
H 1.573 -1.619 -0.562
H 0.479 0.516 -3.390
C 1.020 1.473 -1.555
H -0.181 -3.412 1.144
H 1.455 -0.478 -2.342
S 0.372 -1.220 2.019
C -0.554 -1.244 -0.542
N -0.334 1.790 1.904
H -1.474 0.228 -1.827
C 0.627 -2.693 0.999
C 0.650 -2.187 -0.433
H 1.566 -3.158 1.295
H -1.193 3.577 1.135
C -0.271 1.093 0.610
H -1.687 -0.426 1.083
H -0.322 -3.879 -1.362
H -1.548 2.106 3.556
H 0.681 -2.941 -2.471
C -0.652 -0.384 0.748
C -0.311 3.231 1.700
C 0.623 0.230 -2.346
H 0.578 3.542 1.159
H 1.728 0.415 0.203
H -1.535 0.442 2.997
H -1.431 -1.900 -0.513
C -1.535 1.477 2.668
H -0.923 -1.210 -2.638
H -0.308 3.730 2.667
C 1.103 1.274 -0.045
H 1.987 1.820 -1.925
H 1.605 2.130 0.398
H 1.437 -4.010 -1.293
C -0.645 -0.483 -1.873
H 0.304 2.275 -1.762
H -2.458 1.675 2.100
SMILES: C[C@@H]1CS[C@@H]2[C@H]1CCCC[C@@H]2N(C)C

37
C12H23NS
H -2.207 1.199 -1.660
N 1.091 -0.671 -2.053
C -0.115 1.429 -1.299
H 2.003 -1.118 2.503
H -3.093 1.969 0.444
H 2.267 1.027 -2.607
H 1.548 0.275 3.495
H -2.344 0.394 2.036
H -1.527 2.522 0.993
H 1.334 -1.364 4.111
C -0.477 -2.179 2.110
H -1.553 -2.311 2.007
H 2.766 0.192 -1.125
H -2.175 -0.420 0.496
H -1.720 2.857 -1.387
H 0.307 0.107 -3.886
C -2.026 1.742 0.410
H 0.564 1.999 -0.658
C -1.565 1.833 -1.041
C 0.498 -0.482 0.292
H 0.132 1.702 -2.328
S 0.318 -2.298 0.476
C 0.545 -0.844 -3.385
H 1.552 -0.246 0.442
H 0.148 1.121 1.687
C -1.779 0.401 1.101
H -0.829 -0.585 -1.359
H 3.064 -0.551 -2.692
C -0.304 0.155 1.437
H -0.360 -1.446 -3.334
C 0.114 -0.082 -1.129
H -0.088 -2.967 2.754
H -0.849 -0.505 3.417
H 1.273 -1.370 -4.003
C -0.137 -0.787 2.636
C 2.353 0.044 -2.120
C 1.271 -0.743 3.218
SMILES: C[C@@H]1CS[C@@H]2[C@H]1CCCC[C@H]2N(C)C

37
C12H23NS
H 2.488 -0.155 2.742
H 1.846 1.870 1.611
H 0.904 1.703 3.077
H 0.832 -0.696 2.892
C -0.011 1.195 -0.232
C 1.265 -2.775 -1.420
H 2.174 -1.887 1.152
S -2.078 -0.404 -0.840
H 1.020 1.463 -0.485
H -0.415 -1.454 1.153
H -1.506 -3.262 0.362
C -0.865 -3.343 -0.515
H 0.202 -0.421 -1.610
C -0.251 -0.269 -0.628
C -0.951 1.991 -1.148
H -3.015 1.619 -1.755
H 0.827 -2.327 -2.324
C 1.522 -0.161 2.234
H 1.458 -3.825 -1.637
N 0.404 -2.689 -0.257
H 2.264 -0.405 0.216
H -1.407 -2.931 -1.378
H -0.679 -4.400 -0.711
H -0.560 2.495 1.396
C -2.336 1.393 -0.936
H -0.650 1.757 -2.174
H -1.023 0.827 1.648
H -2.776 1.754 -0.005
H -1.520 3.981 -1.756
C -0.224 1.466 1.262
C 1.651 -0.956 0.936
C 0.296 -1.349 0.328
C 1.052 1.281 2.081
H 0.095 3.885 -1.058
H 2.219 -2.290 -1.223
C -0.923 3.503 -0.979
H -1.329 3.813 -0.018
SMILES: C[C@@H]1CS[C@H]2[C@@H]1CCCC[C@@H]2N(C)C

47
C16H27NOS2
C -3.561 -0.446 1.580
H 0.936 -2.914 0.517
H 3.881 -2.669 -1.841
H -3.522 0.243 -1.291
S 4.493 -0.407 1.220
C -1.160 1.908 -2.252
C -2.744 1.922 -0.171
H -1.209 -0.874 0.311
N -1.196 0.008 -0.180
H 3.054 -2.893 1.891
H 2.036 -2.229 3.181
H 0.947 1.393 -2.316
O 1.164 0.334 0.196
H 2.400 0.064 2.351
C 1.898 -0.847 0.434
C 0.150 1.508 -1.579
H -1.665 1.029 -2.655
H -1.645 -0.042 2.467
C -3.896 1.058 -0.672
H 0.259 -1.677 1.601
H -2.774 1.310 2.517
C 3.273 -2.586 -0.941
C 2.775 -0.717 1.695
H 0.291 -0.643 -1.399
H -0.927 2.553 -3.102
H -3.172 2.666 0.510
C 2.322 -2.130 2.137
H 3.878 -2.928 -0.103
H 4.885 -0.477 -1.149
C -2.405 0.495 1.892
C -1.746 1.086 0.646
H -1.500 3.513 -0.889
C -2.084 2.693 -1.318
C 1.165 -2.036 1.116
H -4.588 1.655 -1.266
H 0.473 2.307 -0.908
S -4.890 0.378 0.677
H -3.229 -1.315 1.008
H -2.877 3.160 -1.908
H 2.321 -0.823 -1.673
C 2.832 -1.138 -0.761
C 0.095 0.224 -0.763
H 2.423 -3.256 -1.054
H 3.757 0.824 -0.716
C 4.029 -0.213 -0.530
H -4.012 -0.814 2.500
H -0.938 1.743 0.988
SMILES: C[C@@H]1CS[C@@H]2CC[C@]12O[C@@H]1CCC[C@H]2CSCC[C@H]2N1

47
C16H27NOS2
N -1.362 -0.323 -0.013
C -2.432 1.801 1.597
C 1.375 -0.810 -3.356
C -1.877 -2.413 3.130
H 2.230 -2.877 -3.097
H -0.327 1.895 2.147
C -2.605 0.188 3.537
H 0.487 -2.753 -2.789
S -3.084 -1.467 4.081
H -2.142 -3.459 3.277
C 2.571 1.975 -2.571
C 1.438 -2.225 -2.737
H -0.586 -0.393 1.940
H 3.350 2.676 -2.276
H -1.239 -1.192 -0.517
H -3.570 -0.012 1.653
H -2.847 -2.281 1.209
C -0.998 2.288 1.377
H -2.985 1.964 0.672
H 2.773 1.660 -3.595
H 1.037 -1.938 -0.540
C 3.800 -0.051 -1.632
H -1.124 -2.676 1.148
H 2.249 -0.555 -3.951
C 1.688 -1.601 -1.345
H 4.124 -0.276 -2.649
H 0.475 -0.568 -3.915
H 1.616 2.500 -2.562
H 2.373 1.135 -0.605
H 4.619 0.438 -1.109
C -2.599 0.332 2.018
H -3.342 0.858 3.980
H -2.911 2.424 2.356
S 3.390 -1.585 -0.742
H -0.883 -2.258 3.556
C 2.527 0.783 -1.629
H 0.477 2.509 -0.183
C 1.391 -0.185 -1.945
H -0.981 3.373 1.493
H 0.663 0.169 0.310
H -1.172 2.316 -0.769
C -1.536 -0.588 1.415
C -1.873 -2.056 1.651
C -0.459 1.971 -0.017
C -0.197 0.503 -0.294
O 0.108 0.336 -1.667
H -1.628 0.445 3.957
SMILES: C[C@@H]1CS[C@@H]2CC[C@]12O[C@H]1CCC[C@@H]2CSCC[C@H]2N1